Calculated enthalpies of isomers (gas phase, 298.15 K)

C11H11NO2S (±0.2 kcal/mol)

| isomer | relative enthalpy (kcal/mol) |
| --- | --- |
| C=C[C@H](S/C=C\[N+](=O)[O-])c1ccccc1 | 0.0 |
| C=C[C@H](S/C=C/[N+](=O)[O-])c1ccccc1 | 0.5 |

C4H6 (±0.2 kcal/mol)

| isomer | relative enthalpy (kcal/mol) |
| --- | --- |
| CC#CC | 0.0 |
| C1=CCC1 | 3.1 |
| CC1C=C1 | 25.1 |

C12H17N7O2S (±0.3 kcal/mol)

| isomer | relative enthalpy (kcal/mol) |
| --- | --- |
| C=Cn1cnnc1O[C@H](O)n1ncc2c1C[C@H](SC)[C@H]2NN | 0.0 |
| C=Cn1cnnc1O[C@H](O)n1ncc2c1C[C@@H](SC)[C@H]2NN | 0.0 |
| C=Cn1cnnc1O[C@H](O)n1ncc2c1C[C@@H](SC)[C@@H]2NN | 1.1 |
| C=Cn1cnnc1O[C@H](O)n1ncc2c1C[C@H](SC)[C@@H]2NN | 1.5 |

C18H28N2O2S (±0.3 kcal/mol)

| isomer | relative enthalpy (kcal/mol) |
| --- | --- |
| CC[C@]1(Sc2cc[nH]c2)C[C@]2(C)C[C@H](NC(C)=O)C[C@@H](OC)[C@@H]21 | 0.0 |
| CC[C@]1(Sc2cc[nH]c2)C[C@]2(C)C[C@H](NC(C)=O)C[C@H](OC)[C@H]21 | 9.3 |
| CC[C@]1(Sc2cc[nH]c2)C[C@]2(C)C[C@H](NC(C)=O)C[C@@H](OC)[C@H]21 | 11.3 |
| CC[C@]1(Sc2cc[nH]c2)C[C@]2(C)C[C@@H](NC(C)=O)C[C@H](OC)[C@H]21 | 12.4 |

C7H11O2P (±0.5 kcal/mol)

| isomer | relative enthalpy (kcal/mol) |
| --- | --- |
| CP(C)[C@@H]1[C@H]2[C@H](C(=O)O)[C@H]21 | 0.0 |
| CC(=O)O[C@H]1C=C1P(C)C | 6.4 |
| CC(=O)OC1=C[C@H]1P(C)C | 20.3 |

C11H12BrN (±0.6 kcal/mol)

| isomer | relative enthalpy (kcal/mol) |
| --- | --- |
| Br[C@H]1CCC=C[C@@H]1c1ccncc1 | 0.0 |
| Br[C@H]1C=CCC[C@@H]1c1ccncc1 | 0.5 |
| Nc1ccc(/C=C/[C@H]2C[C@@H]2Br)cc1 | 20.4 |
| Nc1ccc(/C(=C\Br)C2CC2)cc1 | 20.8 |

C6H9NO (±0.18 kcal/mol)

| isomer | relative enthalpy (kcal/mol) |
| --- | --- |
| C#CC/C=N/CCO | 0.0 |
| C#CC/C=N\CCO | 3.3 |

C18H28N2 (±0.3 kcal/mol)

| isomer | relative enthalpy (kcal/mol) |
| --- | --- |
| c1cnnc(CCC[C@]23CCCCC[C@@H]2CCCC3)c1 | 0.0 |
| c1cnnc(CCC[C@]23CCCCC[C@H]2CCCC3)c1 | 3.0 |